Vibrations of CP(C)C/C(O)=C/c1ccccc1, C11H15OP (calculated, isolated molecules, harmonic):

Vibrational wavenumbers, cm⁻¹: 29, 36, 57, 82, 122, 168, 188, 191, 220, 244, 286, 295, 317, 350, 410, 435, 492, 533, 599, 626, 678, 689, 705, 732, 744, 766, 807, 832, 843, 854, 860, 896, 926, 931, 948, 969, 988, 1004, 1016, 1053, 1105, 1149, 1171, 1179, 1206, 1227, 1238, 1319, 1324, 1333, 1345, 1368, 1406, 1450, 1465, 1469, 1476, 1479, 1485, 1532, 1622, 1649, 1735, 3017, 3025, 3028, 3088, 3115, 3116, 3130, 3131, 3167, 3175, 3180, 3190, 3204, 3243, 3749
Zero-point energy: 146.1 kcal/mol
Entropy at 298.15 K (vibrations below 60 cm^-1 counted as 60): 494.3 J/(mol K)
Rotational constants (GHz): 2.022, 0.280, 0.267